# Geometry (computed, gas phase, Å, at the energy minimum)

44
C14H23NO4S2
H 3.2161 2.4013 -0.4800
C -0.3142 1.3383 0.5105
H -1.9177 -1.9656 -0.9716
H -2.9906 -3.7598 0.7177
C -1.2116 -2.7748 -1.1660
C 0.2211 0.0539 -0.1555
O -1.5671 -1.0849 1.3642
S -0.6492 -4.1782 1.1059
H 0.6225 2.6232 -0.9797
C 2.6682 0.6186 0.5805
H -0.7060 -2.5767 -2.1085
H 3.6214 0.1190 0.4195
H 2.3102 0.2982 1.5565
N 2.1436 -1.1385 -1.1614
H 3.6936 2.3888 1.2023
C 2.8788 2.1298 0.5252
C -0.7054 3.6946 0.2910
H -0.4649 4.6429 -0.1887
O 0.8193 -1.4141 1.9635
H -1.9002 3.0337 -1.3638
H -2.5439 -5.4591 0.4450
O 1.5749 -1.4141 -2.2130
C -1.9438 3.0127 -0.2730
H -0.3318 -0.1404 -1.0766
H -2.8759 3.4877 0.0269
H 1.7654 0.8492 -1.3546
C 1.6553 2.9632 0.8862
C -1.8265 1.5715 0.2408
C -2.2452 -4.4256 0.2853
H 1.4266 2.8340 1.9487
O 2.9805 -1.8371 -0.6227
H -0.1631 1.2381 1.5891
H -2.3859 1.4361 1.1630
C 0.3918 2.6502 0.0928
C 1.7117 0.1614 -0.5110
C -1.9758 -4.0965 -1.1731
H -1.3647 -4.8835 -1.6148
H -2.2255 0.8467 -0.4675
H -2.8993 -4.0131 -1.7464
H -0.8313 3.8824 1.3615
C -0.1896 -2.8251 -0.0174
H 0.8330 -2.9917 -0.3449
S -0.2072 -1.3152 0.9660
H 1.9025 4.0185 0.7483
SMILES: O=[N+]([O-])[C@@H]1CCC[C@@H]2CCC[C@H]2[C@@H]1S(=O)(=O)[C@@H]1CCCS1

34
C12H15N5OS
H 2.6624 1.2458 2.3899
C 0.3499 0.2769 1.0114
C -0.2674 -0.4760 -0.1382
H 1.6211 0.8235 4.6733
N 0.4235 2.7244 1.4466
H 1.2577 -1.4188 1.9469
N 0.0195 -1.8408 -1.9585
C -0.8221 -3.2276 -4.2249
H -0.2735 -3.9633 -3.6393
C -1.8228 -2.5205 -3.3568
C -2.5743 0.4598 0.4052
H -3.5550 0.4745 -0.0599
C 2.1778 0.3381 2.7674
H -0.0848 -2.5211 -4.6017
C -1.6545 -0.3766 -0.4235
O -3.0124 -2.5474 -3.5630
H -2.6617 0.0485 1.4114
N 1.1712 0.6199 3.7918
C 1.2337 2.0503 -0.6121
C -1.2823 -1.7471 -2.1713
H 2.3203 -0.5763 0.8226
C 1.5730 -0.4325 1.6024
C 0.7990 3.8557 0.9194
H 1.5152 1.4144 -1.4348
H 0.6996 4.8077 1.4161
N 0.5353 -1.1922 -0.9059
S 1.4693 3.7414 -0.6540
H -2.1939 1.4768 0.5035
N -2.1605 -1.0335 -1.4473
H 2.9589 -0.2766 3.2135
H 0.6538 1.4527 3.5349
C 0.6703 1.6845 0.5776
H -1.3489 -3.7065 -5.0437
H -0.3972 0.3618 1.8011
SMILES: CC(=O)c1nnc([C@@H](CCN)c2cscn2)c(C)n1

19
C7H10N2
C -0.8245 -1.0181 -1.2708
H -0.1577 -1.5316 -1.9481
N -0.8350 0.5351 0.6157
C 1.2463 -0.0516 -0.0505
N 0.1089 1.1360 1.3697
H -0.1782 1.7428 2.1145
C 2.5637 1.3969 1.6929
H -2.4584 -1.5760 0.0987
H -2.5247 0.3716 -1.4400
H 2.8751 2.3284 1.2210
H -2.3300 -0.7375 -2.8838
H 2.3544 1.6032 2.7418
H 3.3980 0.7016 1.6476
C -2.1033 -1.7312 -0.9085
H 2.0435 -0.5220 -0.5987
C -0.1443 -0.1927 -0.2568
H -2.2630 -2.7159 -1.3203
C 1.3723 0.8177 1.0118
C -2.1432 -0.5568 -1.8362
SMILES: Cc1cc(C2CC2)n[nH]1

25
C10H11FN2O
H 0.9110 0.5230 2.0724
H 0.1417 2.8624 2.1997
H 0.9687 -3.4757 -1.5550
C -0.2306 0.0643 0.3228
H -2.2786 2.2473 -1.2779
C -1.5740 1.8764 -0.5452
H -1.4586 4.4853 1.4159
H -2.4027 4.2432 0.0690
H -1.5205 -0.0807 -1.3922
C -0.2170 2.2197 1.4060
C -0.8315 -2.2689 -0.1323
C 1.7985 -2.8371 -1.2557
C -1.1359 0.5634 -0.6113
F 2.3806 -3.4304 -0.1272
C 1.3397 -1.4379 -0.9238
C 0.2228 0.9043 1.3337
H 1.3925 -2.5117 1.2991
C 0.2941 -1.3552 0.2043
N -1.5154 4.0596 0.5061
H 2.5554 -2.8253 -2.0366
H 0.9164 -0.9997 -1.8291
N -1.6724 -3.0010 -0.4403
O 0.8511 -1.7287 1.4440
C -1.1187 2.7236 0.4684
H 2.1834 -0.8202 -0.6149
SMILES: N#C[C@@](O)(CCF)c1ccc(N)cc1